Isomers (computed, gas phase, 298.15 K)

C11H21OP (±2 kJ/mol):

isomer: relative enthalpy (kJ/mol)
CP(C)[C@@H]1CC[C@H](C(C)(C)C)C1=O: 0.0
CP(C)[C@@]12CCCCC[C@@H]1COC2: 69.0
C=CO[C@@H](/C=C\P(C)C)C(C)(C)C: 155.6
C=C(CO/C=C/P(C)C)C(C)(C)C: 163.0
C=C(CO/C=C/C(C)(C)C)P(C)C: 171.5

C14H25Cl (±1 kJ/mol):

CC(C)(C)[C@@H]1CCC[C@@H]2C[C@@H](Cl)CC[C@@H]21: 0.0
CC(C)(C)[C@@H]1CCC[C@@H]2C[C@H](Cl)CC[C@H]21: 1.7
CC(C)(C)[C@@H]1CCC[C@H]2C[C@@H](Cl)CC[C@H]21: 10.0
CC(C)(C)[C@@H]1CCC[C@@H]2C[C@H](Cl)CC[C@@H]21: 24.2

C10H14S (±2 kJ/mol):

CSc1cccc(C(C)C)c1: 0.0
CC(C)(C)c1ccccc1S: 8.1

C13H16 (±2 kJ/mol):

Cc1ccc([C@@H]2C=CCCC2)cc1: 0.0
C=C[C@@H]1CCCc2ccccc2C1: 14.8
CCC1=C[C@@H](c2ccc(C)cc2)C1: 98.5
C=CCc1cccc(C2CCC2)c1: 109.9
C#C[C@@H](c1ccccc1)C(C)(C)C: 126.9
C#CC[C@H]1C=C[C@@H](C2CCC2)C=C1: 307.5

C10H16O2 (±0.9 kJ/mol):

CC(=O)O[C@@H]1C[C@H]2CCC[C@@H]1C2: 0.0
CC(=O)O[C@@H]1C[C@@H]2CCC[C@H]1C2: 4.2

C15H27ClN2OS (±1.3 kJ/mol):

CC(C)(C)[C@@H]1N(CC#N)[C@@H](CO)CC[C@@]1(S)C(C)(C)Cl: 0.0
CC(C)(C)[C@@H]1N(CC#N)[C@H](CO)CC[C@@]1(S)C(C)(C)Cl: 6.0
CC(C)(C)[C@@H]1N(CC#N)[C@H](CO)CC[C@]1(S)C(C)(C)Cl: 23.1

C5H11NO2 (±1.5 kJ/mol):

NC(=O)CCCCO: 0.0
CCCCC[N+](=O)[O-]: 292.8

C16H26ClN3O2SSi (±1.4 kJ/mol):

Cc1nnccc1NC(=O)[C@@H]1CCS[C@@H]([C@@H]([C@@H](O)Cl)[Si](C)(C)C)C1: 0.0
Cc1nnccc1NC(=O)[C@@H]1CCS[C@H]([C@@H]([C@@H](O)Cl)[Si](C)(C)C)C1: 2.1
Cc1nnccc1NC(=O)[C@@H]1CCS[C@@H]([C@@H]([C@H](O)Cl)[Si](C)(C)C)C1: 6.0